Calculated isomers of C6H10O (isolated molecules, 298.15 K, machine-learned potential, ±0.007 eV):

isomer	ΔH relative to the lowest isomer listed (eV)
C=CC/C=C/CO	0.000
C=CC/C=C\CO	0.075